## Enthalpies of homolysis, computed (isolated molecules, 298.15 K, ±2 kJ/mol)

### C=CC1CCCO1

| bond | radicals formed | enthalpy of homolysis (kJ/mol) |
| --- | --- | --- |
| C-H | C=C[C]1CCCO1 + [H] (hydrogen atom) | 327 |
| C-H | C=CC1CC[CH]O1 + [H] (hydrogen atom) | 392 |
| C-C | [CH]=C (vinyl radical) + [CH]1CCCO1 | 401 |
| C-H | C=CC1C[CH]CO1 + [H] (hydrogen atom) | 410 |
| C-H | C=CC1[CH]CCO1 + [H] (hydrogen atom) | 412 |
| C-H | C=[C]C1CCCO1 + [H] (hydrogen atom) | 454 |
| C-H | [CH]=CC1CCCO1 + [H] (hydrogen atom) | 467 |

### CC(=O)N=COC(F)(F)F

| bond | radicals formed | enthalpy of homolysis (kJ/mol) |
| --- | --- | --- |
| C-C | [CH3] (methyl radical) + O=[C]N=COC(F)(F)F | 329 |
| C-N | C[C]=O (acetyl radical) + [N]=COC(F)(F)F | 349 |
| C-O | CC(=O)N=C[O] + F[C](F)F | 368 |
| C-H | [CH2]C(=O)N=COC(F)(F)F + [H] (hydrogen atom) | 403 |
| C-O | [CH]=NC(C)=O + [O]C(F)(F)F | 429 |
| C-H | CC(=O)N=[C]OC(F)(F)F + [H] (hydrogen atom) | 431 |
| C-F | CC(=O)N=CO[C](F)F + [F] (fluorine atom) | 527 |

### COC(=O)CC(N)CC(C)C

| bond | radicals formed | enthalpy of homolysis (kJ/mol) |
| --- | --- | --- |
| C-C | [CH2]C(=O)OC + CC(C)C[CH]N | 334 |
| C-C | COC(=O)C[CH]N + [CH2]C(C)C | 343 |
| C-N | COC(=O)C[CH]CC(C)C + [NH2] (amino radical) | 363 |
| C-C | C[CH]CC(N)CC(=O)OC + [CH3] (methyl radical) | 364 |
| C-C | [CH2]C(N)CC(=O)OC + C[CH]C (isopropyl radical) | 366 |
| C-O | [CH3] (methyl radical) + CC(C)CC(N)CC([O])=O | 368 |
| C-H | COC(=O)C[C](N)CC(C)C + [H] (hydrogen atom) | 378 |
| C-H | COC(=O)[CH]C(N)CC(C)C + [H] (hydrogen atom) | 396 |
| C-C | CO[C]=O + [CH2]C(N)CC(C)C | 398 |
| C-H | COC(=O)CC(N)C[C](C)C + [H] (hydrogen atom) | 401 |
| C-H | [CH2]OC(=O)CC(N)CC(C)C + [H] (hydrogen atom) | 414 |
| C-H | COC(=O)CC(N)[CH]C(C)C + [H] (hydrogen atom) | 417 |
| C-O | C[O] (methoxy radical) + CC(C)CC(N)C[C]=O | 420 |
| N-H | COC(=O)CC([NH])CC(C)C + [H] (hydrogen atom) | 421 |
| C-H | [CH2]C(C)CC(N)CC(=O)OC + [H] (hydrogen atom) | 425 |